Isomers of C8H14BrNO (calculated, isolated molecules, 298.15 K, ±0.2 kcal/mol):

isomer	ΔH relative to the lowest isomer listed (kcal/mol)
CN(C)[C@H]1CCC(=O)[C@@H](Br)C1	1.5
CN(C)[C@H]1CCC(=O)[C@H](Br)C1	0.0